## Calculated proton affinities (gas phase, 298.15 K, ±0.5 kcal/mol)

### CC(C)(C)CC(=O)C=CCCl

ion formed	atom	proton affinity (kcal/mol)
CC(C)(C)CC(=[OH+])C=CCCl	O	206.5

### Nc1cccc(CCO)c1

ion formed	atom	proton affinity (kcal/mol)
[NH3+]c1cccc(CCO)c1	N	213.7
Nc1cccc(CC[OH2+])c1	O	198.7

### COC(=O)CC(=O)C=CS

ion formed	atom	proton affinity (kcal/mol)
COC(=O)CC(=[OH+])C=CS	O	216.9

### N#Cc1cc(F)c(O)o1

ion formed	atom	proton affinity (kcal/mol)
[NH+]#Cc1cc(F)c(O)o1	N	191.9
N#Cc1cc(F)c([OH2+])o1	O	152.0

### CC(=O)OC(O)=CC(=O)CCCO

ion formed	atom	proton affinity (kcal/mol)
CC(=O)OC(O)=CC(=[OH+])CCCO	O	221.7
CC(=[OH+])OC(O)=CC(=O)CCCO	O	205.6

### FCN1C=CC=CC1

ion formed	atom	proton affinity (kcal/mol)
FC[NH+]1C=CC=CC1	N	210.9